# Computed conformers of C=CC(=N)COC(C)=O (gas phase, atoms numbered as in the SMILES, hydrogens last, ±0.4 kJ/mol)

conformer: shape | relative energy (kJ/mol)
- 1: C1-C2-C3-N4 -180°; C2-C3-C5-O6 -180°; C3-C5-O6-C7 -180°; C5-O6-C7-C8 -180° | 0.00
- 2: C1-C2-C3-N4 -180°; C2-C3-C5-O6 178°; C3-C5-O6-C7 -92°; C5-O6-C7-C8 -179° | 1.79
- 3: C1-C2-C3-N4 0°; C2-C3-C5-O6 -180°; C3-C5-O6-C7 179°; C5-O6-C7-C8 -180° | 6.55
- 4: C1-C2-C3-N4 -174°; C2-C3-C5-O6 64°; C3-C5-O6-C7 -175°; C5-O6-C7-C8 -178° | 7.92
- 5: C1-C2-C3-N4 -162°; C2-C3-C5-O6 39°; C3-C5-O6-C7 65°; C5-O6-C7-C8 -179° | 11.02